Electron affinities of radicals, computed (isolated molecules, 298.15 K, from a machine-learned potential, ±0.5 kcal/mol)

radical,anion,electron affinity (kcal/mol)
FC(F)(F)C[S],FC(F)(F)C[S-],58.9
O=C[CH]P,O=C[CH-]P,50.1
N#Cc1cncnc1[NH],N#Cc1cncnc1[NH-],79.1
O=C(OCF)[C](O)F,O=C(OCF)[C-](O)F,37.4
[O]C(F)C(=O)OCF,O=C(OCF)C([O-])F,78.7
C[CH]C(=O)COC(C)=O,C[CH-]C(=O)COC(C)=O,45.2
CCC(=O)[CH]OC(C)=O,CCC(=O)[CH-]OC(C)=O,44.3
[CH2]C(=O)OCC(=O)CC,[CH2-]C(=O)OCC(=O)CC,50.0
[O]c1c[nH]c(Br)n1,[O-]c1c[nH]c(Br)n1,45.4
OC1=C[N]C(Br)=N1,Oc1c[n-]c(Br)n1,60.5
[O]CCc1cncnc1,[O-]CCc1cncnc1,56.0
[O]B(O)N1CCCN1,[O-]B(O)N1CCCN1,45.3
OB(O)N1CCC[N]1,OB(O)N1CCC[N-]1,10.3
C=CC=C(C=O)CC[O],C=CC=C(C=O)CC[O-],51.7